Calculated heats of reaction (gas phase, 298.15 K, from a machine-learned potential, ±3 kJ/mol)

reaction: type | reaction enthalpy (kJ/mol)
COC(CS(C)(=O)=O)OC + C -> CCS(C)(=O)=O + COCOC: exchange of groups with methane | 24.8
COC(CS(C)(=O)=O)OC + ClCl -> COC(CS(C)(=O)=O)OCCl + Cl: chlorination of a saturated carbon | -129.9
COC(CS(C)=O)(OC)SC + OO -> COC(CS(C)=O)(OC)S(C)=O + O: oxidation of the sulfur atom with hydrogen peroxide | -214.7
COC(CS(C)=O)(OC)SC + C -> CCS(C)=O + COC(OC)SC: exchange of groups with methane | 18.7
COC(CS(C)=O)OC + C -> CCS(C)=O + COCOC: exchange of groups with methane | 21.3
COC(CS(C)=O)OC + ClCl -> COC(OC)C(Cl)S(C)=O + Cl: chlorination of a saturated carbon | -106.3